Conformers (computed, gas phase, atoms numbered as in the SMILES, hydrogens last, from a machine-learned potential, ±0.1 kcal/mol):

CO[C@@H]1CO1

| conformer | shape | relative energy (kcal/mol) |
| --- | --- | --- |
| 1 | C1-O2-C3-C4 147° | 0.00 |
| 2 | C1-O2-C3-C4 -99° | 2.47 |

11
CO[C@@H]1CO1 conformer 1, 0.00 kcal/mol
C 1.591 0.710 -0.091
O 0.251 0.666 -0.561
C -0.382 -0.481 -0.167
C -1.804 -0.418 0.102
O -0.841 -0.534 1.171
H 2.152 -0.160 -0.442
H 1.614 0.740 0.998
H 2.037 1.613 -0.494
H 0.095 -1.398 -0.505
H -2.430 -1.288 -0.046
H -2.283 0.549 0.035

11
CO[C@@H]1CO1 conformer 2, 2.47 kcal/mol
C 0.394 -1.418 0.749
O -0.459 -0.911 -0.261
C 0.008 0.290 -0.750
C -0.553 1.548 -0.260
O -0.907 0.973 -1.539
H -0.017 -2.374 1.055
H 0.431 -0.744 1.608
H 1.409 -1.568 0.370
H 1.024 0.244 -1.135
H -1.341 1.492 0.480
H 0.010 2.470 -0.318

CS[C@@H]1CO1

| conformer | shape | relative energy (kcal/mol) |
| --- | --- | --- |
| 1 | C1-S2-C3-C4 146° | 0.00 |
| 2 | C1-S2-C3-C4 -91° | 2.29 |

11
CS[C@@H]1CO1 conformer 1, 0.00 kcal/mol
C 0.417 1.872 0.542
S 1.192 0.431 -0.215
C -0.079 -0.745 0.134
C -0.338 -1.821 -0.819
O -1.249 -0.728 -0.683
H 1.089 2.712 0.391
H -0.535 2.080 0.061
H 0.275 1.717 1.609
H -0.286 -0.909 1.185
H -0.704 -2.773 -0.457
H 0.218 -1.836 -1.747

11
CS[C@@H]1CO1 conformer 2, 2.29 kcal/mol
C -1.285 0.851 1.003
S -1.368 -0.187 -0.469
C 0.261 -0.895 -0.331
C 1.409 -0.259 -0.979
O 0.782 -1.423 -1.534
H -0.494 1.591 0.909
H -1.130 0.251 1.897
H -2.242 1.359 1.085
H 0.421 -1.515 0.545
H 1.242 0.653 -1.536
H 2.404 -0.427 -0.589

ClC[C@@H]1CO1

| conformer | shape | relative energy (kcal/mol) |
| --- | --- | --- |
| 1 | Cl1-C2-C3-C4 -94° | 0.00 |
| 2 | Cl1-C2-C3-C4 150° | 0.55 |

10
ClC[C@@H]1CO1 conformer 1, 0.00 kcal/mol
Cl -1.840 0.971 -1.293
C -1.167 0.257 0.197
C 0.321 0.416 0.205
C 1.178 -0.649 -0.299
O 0.999 -0.452 1.110
H -1.437 -0.794 0.219
H -1.627 0.772 1.035
H 0.689 1.435 0.189
H 2.165 -0.410 -0.668
H 0.719 -1.547 -0.694

10
ClC[C@@H]1CO1 conformer 2, 0.55 kcal/mol
Cl 1.139 2.379 -0.205
C -0.131 1.175 0.142
C 0.211 -0.145 -0.464
C -0.243 -1.381 0.173
O 1.117 -0.954 0.276
H -0.209 1.088 1.222
H -1.058 1.565 -0.270
H 0.385 -0.142 -1.534
H -0.808 -1.326 1.095
H -0.404 -2.261 -0.435

FC(F)[C@@H]1CO1

| conformer | shape | relative energy (kcal/mol) |
| --- | --- | --- |
| 1 | F1-C2-C4-C5 -91° | 0.00 |
| 2 | F1-C2-C4-C5 25° | 1.32 |

10
FC(F)[C@@H]1CO1 conformer 1, 0.00 kcal/mol
F -1.863 0.370 0.870
C -0.786 0.877 0.217
F -1.251 1.788 -0.671
C -0.076 -0.223 -0.501
C 1.001 -0.937 0.176
O 1.282 0.059 -0.811
H -0.144 1.389 0.933
H -0.650 -0.709 -1.281
H 1.266 -0.662 1.189
H 1.222 -1.952 -0.121

10
FC(F)[C@@H]1CO1 conformer 2, 1.32 kcal/mol
F 1.710 -0.223 -0.633
C 0.624 0.535 -0.900
F 0.328 0.376 -2.215
C -0.548 0.111 -0.066
C -0.350 -0.563 1.214
O -0.759 -1.284 0.049
H 0.887 1.581 -0.740
H -1.440 0.704 -0.232
H 0.656 -0.777 1.545
H -1.109 -0.462 1.978

NC[C@@H]1CO1

| conformer | shape | relative energy (kcal/mol) |
| --- | --- | --- |
| 1 | H6-N1-C2-C3 61°; N1-C2-C3-C4 26° | 0.00 |
| 2 | H6-N1-C2-C3 178°; N1-C2-C3-C4 146° | 0.27 |
| 3 | H6-N1-C2-C3 -171°; N1-C2-C3-C4 -96° | 1.08 |
| 4 | H6-N1-C2-C3 54°; N1-C2-C3-C4 -93° | 1.16 |
| 5 | H6-N1-C2-C3 175°; N1-C2-C3-C4 -96° | 1.95 |

12
NC[C@@H]1CO1 conformer 1, 0.00 kcal/mol
N -1.244 -0.800 0.436
C -0.385 0.268 0.927
C 0.749 0.517 -0.028
C 0.655 0.212 -1.451
O 1.377 -0.653 -0.558
H -0.700 -1.649 0.353
H -1.989 -0.981 1.093
H 0.047 0.068 1.915
H -0.971 1.185 1.011
H 1.450 1.284 0.284
H -0.266 -0.205 -1.832
H 1.278 0.754 -2.150

12
NC[C@@H]1CO1 conformer 2, 0.27 kcal/mol
N -1.495 1.123 0.380
C -0.678 0.280 -0.486
C 0.699 0.181 0.088
C 1.491 -1.038 -0.037
O 0.827 -0.726 1.191
H -2.424 1.232 -0.001
H -1.597 0.676 1.283
H -0.623 0.748 -1.470
H -1.066 -0.737 -0.617
H 1.214 1.123 0.240
H 1.080 -1.883 -0.575
H 2.571 -0.980 0.004

12
NC[C@@H]1CO1 conformer 3, 1.08 kcal/mol
N -1.364 0.563 1.003
C -0.122 0.886 0.308
C 0.077 -0.084 -0.818
C 0.913 -1.271 -0.648
O 1.389 -0.133 -1.374
H -1.598 1.285 1.670
H -1.262 -0.298 1.523
H -0.215 1.891 -0.105
H 0.774 0.871 0.938
H -0.724 -0.123 -1.547
H 1.404 -1.436 0.303
H 0.729 -2.150 -1.251

12
NC[C@@H]1CO1 conformer 4, 1.16 kcal/mol
N -1.140 -0.840 -1.224
C 0.160 -0.828 -0.565
C 0.195 -0.041 0.717
C 0.598 1.363 0.725
O 1.486 0.341 1.191
H -1.471 0.105 -1.368
H -1.828 -1.308 -0.649
H 0.903 -0.412 -1.246
H 0.453 -1.860 -0.367
H -0.479 -0.378 1.499
H 0.895 1.829 -0.207
H 0.228 2.028 1.494

OB(O)[C@@H]1CO1

| conformer | shape | relative energy (kcal/mol) |
| --- | --- | --- |
| 1 | H7-O1-B2-O3 -176°; O1-B2-O3-H8 0°; O1-B2-C4-C5 58°; hydrogen bond O1-H···O6 2.24 Å | 0.00 |
| 2 | H7-O1-B2-O3 -179°; O1-B2-O3-H8 -176°; O1-B2-C4-C5 -120°; hydrogen bond O3-H···O6 2.23 Å | 2.39 |
| 3 | H7-O1-B2-O3 -2°; O1-B2-O3-H8 -1°; O1-B2-C4-C5 34° | 6.12 |
| 4 | H7-O1-B2-O3 176°; O1-B2-O3-H8 177°; O1-B2-C4-C5 155° | 7.44 |

11
OB(O)[C@@H]1CO1 conformer 1, 0.00 kcal/mol
O -1.630 -0.820 -0.123
B -0.933 0.334 -0.286
O -1.407 1.331 -1.074
C 0.451 0.495 0.432
C 1.518 -0.481 0.149
O 0.753 -0.603 1.338
H -1.176 -1.382 0.515
H -2.255 1.110 -1.464
H 0.779 1.458 0.805
H 1.349 -1.256 -0.589
H 2.549 -0.187 0.298

11
OB(O)[C@@H]1CO1 conformer 2, 2.39 kcal/mol
O 0.758 -0.077 -2.159
B 0.354 -0.516 -0.938
O 0.822 -1.711 -0.511
C -0.598 0.302 0.012
C -0.113 0.685 1.352
O -0.985 -0.425 1.209
H 0.403 0.779 -2.394
H 0.411 -1.933 0.331
H -1.404 0.913 -0.382
H 0.902 0.439 1.639
H -0.549 1.545 1.842

11
OB(O)[C@@H]1CO1 conformer 3, 6.12 kcal/mol
O -1.529 0.506 0.499
B -0.745 -0.495 0.014
O -1.085 -1.817 -0.009
C 0.670 -0.120 -0.536
C 1.441 0.974 0.084
O 0.799 1.183 -1.156
H -2.390 0.238 0.818
H -1.942 -2.028 0.362
H 1.250 -0.886 -1.038
H 1.009 1.513 0.918
H 2.522 0.934 0.043

11
OB(O)[C@@H]1CO1 conformer 4, 7.44 kcal/mol
O -0.546 0.110 -2.256
B -0.492 0.418 -0.935
O -0.900 1.669 -0.602
C 0.031 -0.632 0.127
C 0.611 -0.244 1.419
O 1.472 -0.577 0.342
H -0.198 -0.758 -2.455
H -0.886 1.826 0.341
H -0.329 -1.656 0.071
H 0.636 0.800 1.715
H 0.602 -0.956 2.234